# Computed conformers (gas phase, atoms numbered as in the SMILES, hydrogens last, from a machine-learned potential, ±0.1 kcal/mol)

## N#CC/C=N\OC(=O)CCN

conformer: shape | relative energy (kcal/mol)
- 1: C2-C3-C4-N5 179°; C4-N5-O6-C7 -172°; N5-O6-C7-O8 5°; O6-C7-C9-C10 -168°; C7-C9-C10-N11 64° | 0.00
- 2: C2-C3-C4-N5 179°; C4-N5-O6-C7 179°; N5-O6-C7-O8 -180°; O6-C7-C9-C10 178°; C7-C9-C10-N11 -66° | 0.32
- 3: C2-C3-C4-N5 179°; C4-N5-O6-C7 -174°; N5-O6-C7-O8 3°; O6-C7-C9-C10 178°; C7-C9-C10-N11 -64° | 0.86
- 4: C2-C3-C4-N5 -111°; C4-N5-O6-C7 -175°; N5-O6-C7-O8 5°; O6-C7-C9-C10 -174°; C7-C9-C10-N11 65° | 1.00
- 5: C2-C3-C4-N5 -109°; C4-N5-O6-C7 -178°; N5-O6-C7-O8 3°; O6-C7-C9-C10 -173°; C7-C9-C10-N11 64° | 1.91

## C=C[C@@H]1C(=O)NC(=O)[C@@H]1[SiH3]

conformer: shape; relative energy (kcal/mol)
- 1: C1-C2-C3-C4 -122°; 0.00
- 2: C1-C2-C3-C4 10°; 0.36
- 3: C1-C2-C3-C4 3°; 0.70
- 4: C1-C2-C3-C4 75°; 2.23

## C=C[C@@H]1C(=O)NC(=O)[C@H]1[SiH3]

- 1: C1-C2-C3-C4 139°; 0.00
- 2: C1-C2-C3-C4 -120°; 0.13
- 3: C1-C2-C3-C4 -4°; 0.62

## O=C(Cc1nccc2nccnc12)C1CNCCCNC1

conformer: shape | relative energy (kcal/mol)
- 1: O1-C2-C3-C4 156°; C2-C3-C4-N5 115°; O1-C2-C14-C15 106° | 0.00
- 2: O1-C2-C3-C4 -21°; C2-C3-C4-N5 114°; O1-C2-C14-C15 90° | 0.70
- 3: O1-C2-C3-C4 -124°; C2-C3-C4-N5 74°; O1-C2-C14-C15 -80° | 0.83
- 4: O1-C2-C3-C4 -128°; C2-C3-C4-N5 78°; O1-C2-C14-C15 -62° | 0.87
- 5: O1-C2-C3-C4 48°; C2-C3-C4-N5 -125°; O1-C2-C14-C15 -24° | 1.69

## NS(=O)(=O)[C@@H]1C[C@@]2(/C=N/O)CN[C@@H]2[C@@H]1/C=N\O

- 1: H18-N1-S2-O3 -126°; N1-S2-C5-C6 -178°; C6-C7-C8-N9 23°; C8-N9-O10-H24 175°; C13-C14-C15-N16 80° | 0.00
- 2: H18-N1-S2-O3 4°; N1-S2-C5-C6 -61°; C6-C7-C8-N9 24°; C8-N9-O10-H24 174°; C13-C14-C15-N16 77° | 0.35
- 3: H18-N1-S2-O3 -106°; N1-S2-C5-C6 64°; C6-C7-C8-N9 25°; C8-N9-O10-H24 -177°; C13-C14-C15-N16 77° | 0.74

## NS(=O)(=O)[C@@H]1C[C@@]2(/C=N\O)CN[C@@H]2[C@@H]1/C=N/O

- 1: H18-N1-S2-O3 15°; N1-S2-C5-C6 -178°; C6-C7-C8-N9 70°; C8-N9-O10-H24 -179°; C13-C14-C15-N16 124° | 0.00
- 2: H18-N1-S2-O3 -126°; N1-S2-C5-C6 61°; C6-C7-C8-N9 66°; C8-N9-O10-H24 178°; C13-C14-C15-N16 116° | 0.89
- 3: H18-N1-S2-O3 5°; N1-S2-C5-C6 -63°; C6-C7-C8-N9 71°; C8-N9-O10-H24 180°; C13-C14-C15-N16 105° | 1.06
- 4: H18-N1-S2-O3 137°; N1-S2-C5-C6 63°; C6-C7-C8-N9 72°; C8-N9-O10-H24 178°; C13-C14-C15-N16 12° | 1.30
- 5: H18-N1-S2-O3 2°; N1-S2-C5-C6 -60°; C6-C7-C8-N9 79°; C8-N9-O10-H24 179°; C13-C14-C15-N16 17° | 2.33